## Calculated proton affinities (isolated molecules, 298.15 K, from a machine-learned potential, ±0.02 eV)

### C#Cc1cc(OC(C)=O)c(F)o1

| ion formed | atom | proton affinity (eV) |
| --- | --- | --- |
| C#Cc1cc(OC(C)=[OH+])c(F)o1 | O | 8.291 |

### C#Cc1cc(OC(C)=O)oc1C#C

| ion formed | atom | proton affinity (eV) |
| --- | --- | --- |
| C#Cc1cc(OC(C)=[OH+])oc1C#C | O | 8.353 |

### C#Cc1cc(OC)c(C=O)o1

| ion formed | atom | proton affinity (eV) |
| --- | --- | --- |
| C#Cc1cc(OC)c(C=[OH+])o1 | O | 9.393 |

### C#Cc1cc([N+](=O)[O-])oc1S

| ion formed | atom | proton affinity (eV) |
| --- | --- | --- |
| C#Cc1cc([N+](=O)[O-])oc1[SH2+] | S | 7.394 |

### C#Cc1oc(-c2ccccc2)cc1NC(C)=O

| ion formed | atom | proton affinity (eV) |
| --- | --- | --- |
| C#Cc1oc(-c2ccccc2)cc1NC(C)=[OH+] | O | 9.242 |

### C#Cc1oc(C(=O)O)cc1-c1ccccc1

| ion formed | atom | proton affinity (eV) |
| --- | --- | --- |
| C#Cc1oc(C(O)=[OH+])cc1-c1ccccc1 | O | 8.808 |

### C#Cc1oc(Cl)cc1OC(C)=O

| ion formed | atom | proton affinity (eV) |
| --- | --- | --- |
| C#Cc1oc(Cl)cc1OC(C)=[OH+] | O | 8.417 |

### C#Cc1oc(N)cc1C(C)=O

| ion formed | atom | proton affinity (eV) |
| --- | --- | --- |
| C#Cc1oc(N)cc1C(C)=[OH+] | O | 9.218 |
| C#Cc1oc([NH3+])cc1C(C)=O | N | 8.592 |